Calculated dissociation curves (gas phase, molecules kept rigid in the shapes that they have in contact, zero with the same shapes far apart, from a machine-learned potential, ±0.1 kcal/mol)

CS[C@@H](O)Cl and FC(F)F (fluoroform), O···C:

distance (Å): interaction energy (kcal/mol)
2.66: -1.3
2.86: -3.6
3.06: -4.1
3.26: -3.9
3.46: -3.4
3.76: -2.5
4.06: -1.9
4.56: -1.1
5.06: -0.7
6.06: -0.3
7.06: -0.2
9.06: 0.0

N (ammonia) and C#N (hydrogen cyanide), N···H:

1.72: -3.4
1.92: -6.0
2.12: -6.6
2.32: -6.3
2.52: -5.6
2.82: -4.4
3.12: -3.5
3.62: -2.3
4.12: -1.6
5.12: -0.8
6.12: -0.4
8.12: -0.2

CON1CC1 and C1CO1 (ethylene oxide), O···C:

2.88: -2.0
3.08: -3.9
3.28: -4.3
3.48: -4.1
3.68: -3.6
3.98: -2.7
4.28: -2.0
4.78: -1.2
5.28: -0.8
6.28: -0.3
7.28: -0.2
9.28: -0.1

N/C=C/C=C=O and C#C (acetylene), N···C:

2.85: -1.4
3.05: -2.8
3.25: -3.1
3.45: -2.9
3.65: -2.6
3.95: -2.0
4.25: -1.5
4.75: -0.9
5.25: -0.6
6.25: -0.2
7.25: -0.1
9.25: 0.0

C=C(S)[C@@H]1CO1 and Cl (hydrogen chloride), O···Cl:

2.68: -1.6
2.88: -5.8
3.08: -6.7
3.28: -6.2
3.48: -5.2
3.78: -3.8
4.08: -2.6
4.58: -1.4
5.08: -0.8
6.08: -0.3
7.08: -0.1
9.08: 0.0

O (water) and c1ccoc1 (furan), H···O:

1.70: -0.7
1.90: -3.2
2.10: -3.7
2.30: -3.5
2.50: -3.0
2.80: -2.2
3.10: -1.6
3.60: -0.9
4.10: -0.5
5.10: -0.2
6.10: -0.1
8.10: 0.0